Enthalpies of isomers (computed, isolated molecules, 298.15 K)

**C2H5O4PS (±0.18 kcal/mol)**

isomer            ΔH relative to the lowest isomer listed (kcal/mol)
O=P(O)(O)O/C=C/S  2.8
O=P(O)(O)O/C=C\S  0.0

**C6H10O2S2 (±0.2 kcal/mol)**

isomer              ΔH relative to the lowest isomer listed (kcal/mol)
CSCC(=O)/C=C(/O)SC  12.8
CSCC(=O)/C=C(\O)SC  0.0

**C13H25BO3 (±0.3 kcal/mol)**

isomer                             ΔH relative to the lowest isomer listed (kcal/mol)
OB(O)[C@@H]1CCC[C@H]1OCC1CCCCCC1   1.3
OB(O)[C@@H]1CCC[C@@H]1OCC1CCCCCC1  0.0

**C4H4F3NO2 (±0.2 kcal/mol)**

isomer                ΔH relative to the lowest isomer listed (kcal/mol)
CC(=O)/N=C\OC(F)(F)F  0.5
CC(=O)/N=C/OC(F)(F)F  0.0

**C5H9NO3 (±0.19 kcal/mol)**

isomer                        ΔH relative to the lowest isomer listed (kcal/mol)
CC/C=C\[C@@H](O)[N+](=O)[O-]  1.5
CC/C=C/[C@@H](O)[N+](=O)[O-]  0.0

**C17H27N3O3 (±0.3 kcal/mol)**

isomer                                            ΔH relative to the lowest isomer listed (kcal/mol)
CC(C)c1nnc(CC2(O[C@@H]3CC[C@H]3/C=N\O)CCCCC2)o1   1.6
CC(C)c1nnc(CC2(O[C@@H]3CC[C@@H]3/C=N\O)CCCCC2)o1  1.5
CC(C)c1nnc(CC2(O[C@@H]3CC[C@H]3/C=N/O)CCCCC2)o1   1.4
CC(C)c1nnc(CC2(O[C@@H]3CC[C@@H]3/C=N/O)CCCCC2)o1  0.0

**C5H11NO2S (±0.19 kcal/mol)**

isomer                       ΔH relative to the lowest isomer listed (kcal/mol)
CS(=O)(=O)[C@@H]1CC[C@H]1N   0.0
CS(=O)(=O)[C@@H]1CC[C@@H]1N  0.0

**C7H12ClNO (±0.5 kcal/mol)**

isomer                  ΔH relative to the lowest isomer listed (kcal/mol)
C=CCC[C@@H](Cl)NC(C)=O  1.3
C=CCCC[C@@H](Cl)C(N)=O  0.0